Electron affinities of radicals (computed, gas phase, 298.15 K, ±2 kJ/mol)

radical,anion,electron affinity (kJ/mol)
[NH]C1CCC1CC=NO,[NH-]C1CCC1CC=NO,110
NC1CCC1CC=N[O],NC1CCC1CC=N[O-],173
CC(=N)O[CH]C(=O)O,CC(=N)O[CH-]C(=O)O,182
COC(=O)COC(=O)[C](O)C#N,COC(=O)COC(=O)[C-](O)C#N,229
COC(=O)[CH]OC(=O)C(O)C#N,COC(=O)[CH-]OC(=O)C(O)C#N,233
[CH2]S(=O)(=O)c1ccc2cc(C#N)oc2c1,[CH2-]S(=O)(=O)c1ccc2cc(C#N)oc2c1,266
COC(=O)COC(=O)C([O])C#N,COC(=O)COC(=O)C([O-])C#N,327
CC(=N)OCC([O])=O,CC(=N)OCC(=O)[O-],360